Reaction energies (calculated, isolated molecules, 298.15 K, ±3 kJ/mol):

| reaction | reaction enthalpy (kJ/mol) | ΔG (kJ/mol) |
| --- | --- | --- |
| C=COCC=CO + C (methane) ⇌ C=CO (vinyl alcohol) + C=COCC | 17 | 9 |
| C=COCC=CO + C (methane) ⇌ C=COC (methyl vinyl ether) + CC=CO | 26 | 14 |
| C=COCC=CO + BrBr (bromine) ⇌ C=COCC(Br)C(O)Br | -113 | -64 |
| C=COCC=CO + Br (hydrogen bromide) ⇌ CC(Br)OCC=CO | -82 | -36 |
| N#CC(N)C(=O)NCS + ClCl (chlorine) ⇌ N#CC(N)(Cl)C(=O)NCS + Cl (hydrogen chloride) | -102 | -99 |
| N#CC(N)C(=O)NCS + O (water) ⇌ N#CC(N)C(=O)O + NCS | 36 | 28 |
| N#CC(N)C(=O)NCS + ClCl (chlorine) ⇌ N#CC(N)C(=O)NC(S)Cl + Cl (hydrogen chloride) | -108 | -106 |
| N#CC(N)C(=O)NCS + C (methane) ⇌ CC(=O)NCS + N#CCN | 9 | -4 |
| CC(C)(C)C1CC(=O)N(Br)C1 + C (methane) ⇌ CC (ethane) + CC(C)C1CC(=O)N(Br)C1 | 16 | 10 |
| CC(C)(C)C1CC(=O)N(Br)C1 + ClCl (chlorine) ⇌ CC(C)(C)C1CN(Br)C(=O)C1Cl + Cl (hydrogen chloride) | -108 | -106 |
| CC(C)(C)C1CC(=O)N(Br)C1 + ClCl (chlorine) ⇌ CC(C)(CCl)C1CC(=O)N(Br)C1 + Cl (hydrogen chloride) | -118 | -115 |
| CCCOC(=O)C(O)C(C)(C)C + O (water) ⇌ CC(C)(C)C(O)C(=O)O + CCCO (1-propanol) | 25 | 17 |
| CCCOC(=O)C(O)C(C)(C)C + C (methane) ⇌ CC (ethane) + CCOC(=O)C(O)C(C)(C)C | 12 | 9 |
| CCCOC(=O)C(O)C(C)(C)C + C (methane) ⇌ CC(C)C (isobutane) + CCCOC(=O)C(C)O | 18 | 7 |
| CCCOC(=O)C(O)C(C)(C)C ⇌ CCCOC(=O)C(=O)C(C)(C)C + [H][H] (hydrogen) | 95 | 55 |
| CCCC(C#N)C1CCC1 + C (methane) ⇌ CC (ethane) + CCC(C#N)C1CCC1 | 11 | 9 |
| CCCC(C#N)C1CCC1 + [H][H] (hydrogen) ⇌ CCCC(C#N)C(C)CC | -145 | -112 |
| CCCC(C#N)C1CCC1 + O (water) ⇌ CCCC(C(N)=O)C1CCC1 | -70 | -25 |
| CCCC(C#N)C1CCC1 + ClCl (chlorine) ⇌ CCCC(C#N)C1CC(Cl)C1 + Cl (hydrogen chloride) | -132 | -129 |
| COC(=O)c1cccc(C(N)=O)n1 + O[N+](=O)[O-] (nitric acid) ⇌ COC(=O)c1ccc([N+](=O)[O-])c(C(N)=O)n1 + O (water) | -81 | -75 |
| COC(=O)c1cccc(C(N)=O)n1 + O[N+](=O)[O-] (nitric acid) ⇌ COC(=O)c1nc(C(N)=O)ccc1[N+](=O)[O-] + O (water) | -89 | -83 |
| COC(=O)c1cccc(C(N)=O)n1 + ClCl (chlorine) ⇌ NC(=O)c1cccc(C(=O)OCCl)n1 + Cl (hydrogen chloride) | -116 | -112 |
| CC(=O)CC1NC1C + ClCl (chlorine) ⇌ CC(=O)CC1NC1CCl + Cl (hydrogen chloride) | -117 | -114 |
| CC(=O)CC1NC1C + C (methane) ⇌ CC(C)=O (acetone) + CC1NC1C | 11 | 2 |
| CC(=O)CC1NC1C + [H][H] (hydrogen) ⇌ CC(O)CC1NC1C | -68 | -28 |
| CC(=O)CC1NC1C + C#N (hydrogen cyanide) ⇌ CC1NC1CC(C)(O)C#N | -52 | -1 |
| O=C(O)CC=CC(=O)CF + O (water) ⇌ O=C(O)CC=CC(O)(O)CF | -22 | 27 |
| O=C(O)CC=CC(=O)CF + Cl (hydrogen chloride) ⇌ O=C(O)CC(Cl)CC(=O)CF | -57 | -10 |
| O=C(O)CC=CC(=O)CF + ClCl (chlorine) ⇌ O=C(O)CC=CC(=O)C(F)Cl + Cl (hydrogen chloride) | -119 | -116 |
| O=C(O)CC=CC(=O)CF + [H][H] (hydrogen) ⇌ O=C(O)CCCC(=O)CF | -125 | -89 |